## Reaction thermochemistry (computed, isolated molecules, 298.15 K, ±0.5 to 1.3 kcal/mol)

reaction: ΔH (kcal/mol)
Cc1ccsc1C(=O)OC1CCC2(C(F)F)CCCNC2(O)S1 + hydrogen peroxide (OO) ⇌ Cc1ccsc1C(=O)OC1CCC2(C(F)F)CCCNC2(O)S1=O + water (O): -48.7
Cc1ccsc1C(=O)OC1CCC2(C(F)F)CCCNC2(O)S1 + chlorine (ClCl) ⇌ Cc1ccsc1C(=O)OC1CCC2(C(F)F)C(Cl)CCNC2(O)S1 + hydrogen chloride (Cl): -26.4
Cc1ccsc1C(=O)OC1CCC2(C(F)F)CCCNC2(O)S1 + water (O) ⇌ Cc1ccsc1C(=O)O + OC1CCC2(C(F)F)CCCNC2(O)S1: 0.0
Cc1ccsc1C(=O)OC1CCC2(C(F)F)CCCNC2(O)S1 + chlorine (ClCl) ⇌ Cc1cc(Cl)sc1C(=O)OC1CCC2(C(F)F)CCCNC2(O)S1 + hydrogen chloride (Cl): -24.1
Cc1ccsc1C(=O)OC1CCC2(C(F)F)CCCNC2(O)S1 + chlorine (ClCl) ⇌ Cc1c(Cl)csc1C(=O)OC1CCC2(C(F)F)CCCNC2(O)S1 + hydrogen chloride (Cl): -22.6
Cc1ccsc1C(=O)OC1CCC2(C(F)F)CCCNC2(O)S1 + nitric acid (O[N+](=O)[O-]) ⇌ Cc1cc([N+](=O)[O-])sc1C(=O)OC1CCC2(C(F)F)CCCNC2(O)S1 + water (O): -24.9
Cc1ccsc1C(=O)OC1CCC2(C(F)F)CCCNC2(O)S1 + methane (C) ⇌ Cc1ccsc1C(=O)OC1CCC2(C)CCCNC2(O)S1 + FCF: 4.8
Cc1ccsc1C(=O)OC1CCC2(C(F)F)CCCNC2(O)S1 + nitric acid (O[N+](=O)[O-]) ⇌ Cc1c([N+](=O)[O-])csc1C(=O)OC1CCC2(C(F)F)CCCNC2(O)S1 + water (O): -25.5
Cc1cn(C(=O)O)nn1 + methanol (CO) ⇌ COC(=O)n1cc(C)nn1 + water (O): -2.7
Cc1cn(C(=O)O)nn1 + chlorine (ClCl) ⇌ Cc1nnn(C(=O)O)c1Cl + hydrogen chloride (Cl): -21.8
Cc1cn(C(=O)O)nn1 + chlorine (ClCl) ⇌ O=C(O)n1cc(CCl)nn1 + hydrogen chloride (Cl): -24.5
Cc1cn(C(=O)O)nn1 + methylamine (CN) ⇌ CNC(=O)n1cc(C)nn1 + water (O): -11.6
Cc1cn(C(=O)O)nn1 + nitric acid (O[N+](=O)[O-]) ⇌ Cc1nnn(C(=O)O)c1[N+](=O)[O-] + water (O): -13.9
Cc1cn[nH]c1C(F)F + nitric acid (O[N+](=O)[O-]) ⇌ Cc1c([N+](=O)[O-])n[nH]c1C(F)F + water (O): -26.2
Cc1cn[nH]c1C(F)F + methane (C) ⇌ Cc1cn[nH]c1C + FCF: 3.9
Cc1cn[nH]c1C(F)F + chlorine (ClCl) ⇌ Cc1cn[nH]c1C(F)(F)Cl + hydrogen chloride (Cl): -29.0
Cc1cn[nH]c1C(F)F + chlorine (ClCl) ⇌ Cc1c(Cl)n[nH]c1C(F)F + hydrogen chloride (Cl): -28.3
Cc1cn[nH]c1C(F)F + chlorine (ClCl) ⇌ FC(F)c1[nH]ncc1CCl + hydrogen chloride (Cl): -27.4
Cc1cn[nH]n1 + chlorine (ClCl) ⇌ Cc1n[nH]nc1Cl + hydrogen chloride (Cl): -27.0
Cc1cn[nH]n1 + nitric acid (O[N+](=O)[O-]) ⇌ Cc1n[nH]nc1[N+](=O)[O-] + water (O): -24.7
Cc1cn[nH]n1 + chlorine (ClCl) ⇌ ClCc1cn[nH]n1 + hydrogen chloride (Cl): -25.7
Cc1cnc(C#N)o1 + nitric acid (O[N+](=O)[O-]) ⇌ Cc1oc(C#N)nc1[N+](=O)[O-] + water (O): -22.8
Cc1cnc(C#N)o1 + water (O) ⇌ Cc1cnc(C(N)=O)o1: -24.4
Cc1cnc(C#N)o1 + chlorine (ClCl) ⇌ N#Cc1ncc(CCl)o1 + hydrogen chloride (Cl): -23.5
Cc1cnc(C#N)o1 + methane (C) ⇌ hydrogen cyanide (C#N) + Cc1cnc(C)o1: -0.9
Cc1cnc(C(C)(C)C)c(Nc2c[nH]cn2)c1 + nitric acid (O[N+](=O)[O-]) ⇌ Cc1cnc(C(C)(C)C)c(Nc2c[nH]c([N+](=O)[O-])n2)c1 + water (O): -26.9
Cc1cnc(C(C)(C)C)c(Nc2c[nH]cn2)c1 + nitric acid (O[N+](=O)[O-]) ⇌ Cc1cc(Nc2c[nH]cn2)c(C(C)(C)C)nc1[N+](=O)[O-] + water (O): -30.5
Cc1cnc(C(C)(C)C)c(Nc2c[nH]cn2)c1 + chlorine (ClCl) ⇌ Cc1cnc(C(C)(C)CCl)c(Nc2c[nH]cn2)c1 + hydrogen chloride (Cl): -29.5
Cc1cnc(C(C)(C)C)c(Nc2c[nH]cn2)c1 + chlorine (ClCl) ⇌ Cc1cc(Nc2c[nH]cn2)c(C(C)(C)C)nc1Cl + hydrogen chloride (Cl): -32.1
Cc1cnc(C(C)(C)C)c(Nc2c[nH]cn2)c1 + chlorine (ClCl) ⇌ CC(C)(C)c1ncc(CCl)cc1Nc1c[nH]cn1 + hydrogen chloride (Cl): -27.8
Cc1cnc(C(C)(C)C)c(Nc2c[nH]cn2)c1 + chlorine (ClCl) ⇌ Cc1cnc(C(C)(C)C)c(Nc2c[nH]c(Cl)n2)c1 + hydrogen chloride (Cl): -27.2
Cc1cnc(C(C)(C)C)c(Nc2c[nH]cn2)c1 + methane (C) ⇌ ethane (CC) + Cc1cnc(C(C)C)c(Nc2c[nH]cn2)c1: 0.9